# Effects of one substituent, calculated (gas phase, 298.15 K, from a machine-learned potential, ±2 kJ/mol)

## Bond dissociation enthalpy

substituent: molecule, product, bond dissociation enthalpy (kJ/mol)
2-thienyl: CC(=O)OC(CC(F)(F)F)c1cccs1, CC([O])=O + FC(F)(F)C[CH]c1cccs1, 306
4-methoxyphenyl: COc1ccc(C(CC(F)(F)F)OC(C)=O)cc1, COc1ccc([CH]CC(F)(F)F)cc1 + CC([O])=O, 321
methoxycarbonyl: COC(=O)C(CC(F)(F)F)OC(C)=O, COC(=O)[CH]CC(F)(F)F + CC([O])=O, 338
cyclopropyl: CC(=O)OC(CC(F)(F)F)C1CC1, CC([O])=O + FC(F)(F)C[CH]C1CC1, 364
H: CC(=O)OCCC(F)(F)F, CC([O])=O + [CH2]CC(F)(F)F, 370
methyl: CC(=O)OC(C)CC(F)(F)F, CC([O])=O + C[CH]CC(F)(F)F, 371

## Loss of hydrogen from the alcohol

substituent: molecule, product, reaction enthalpy (kJ/mol)
dimethylamino: CN(C)C(CO)OP(=O)(O)O, CN(C)C(C=O)OP(=O)(O)O + [H][H], 84
isopropyl: CC(C)C(CO)OP(=O)(O)O, CC(C)C(C=O)OP(=O)(O)O + [H][H], 84
propargyl: C#CCC(CO)OP(=O)(O)O, C#CCC(C=O)OP(=O)(O)O + [H][H], 87
H: O=P(O)(O)OCCO, O=CCOP(=O)(O)O + [H][H], 87
methyl: CC(CO)OP(=O)(O)O, CC(C=O)OP(=O)(O)O + [H][H], 87
2-oxopropyl: CC(=O)CC(CO)OP(=O)(O)O, CC(=O)CC(C=O)OP(=O)(O)O + [H][H], 89
4-methylphenyl: Cc1ccc(C(CO)OP(=O)(O)O)cc1, Cc1ccc(C(C=O)OP(=O)(O)O)cc1 + [H][H], 89
4-fluorophenyl: O=P(O)(O)OC(CO)c1ccc(F)cc1, O=CC(OP(=O)(O)O)c1ccc(F)cc1 + [H][H], 91
phenoxy: O=P(O)(O)OC(CO)Oc1ccccc1, O=CC(Oc1ccccc1)OP(=O)(O)O + [H][H], 92
methoxy: COC(CO)OP(=O)(O)O, COC(C=O)OP(=O)(O)O + [H][H], 99
trifluoromethoxy: O=P(O)(O)OC(CO)OC(F)(F)F, O=CC(OC(F)(F)F)OP(=O)(O)O + [H][H], 100
acetyl: CC(=O)C(CO)OP(=O)(O)O, CC(=O)C(C=O)OP(=O)(O)O + [H][H], 103

## Proton affinity

substituent: molecule, product, proton affinity (kJ/mol)
cyano: N#Cc1ccc(F)nc1, N#Cc1ccc(F)[nH+]c1, 830
formyl: O=Cc1ccc(F)nc1, O=Cc1ccc(F)[nH+]c1, 857
chloro: Fc1ccc(Cl)cn1, Fc1ccc(Cl)c[nH+]1, 862
carboxy: O=C(O)c1ccc(F)nc1, O=C(O)c1ccc(F)[nH+]c1, 866
acetyl: CC(=O)c1ccc(F)nc1, CC(=O)c1ccc(F)[nH+]c1, 872
ethynyl: C#Cc1ccc(F)nc1, C#Cc1ccc(F)[nH+]c1, 876
hydroxy: Oc1ccc(F)nc1, Oc1ccc(F)[nH+]c1, 885
acetamido: CC(=O)Nc1ccc(F)nc1, CC(=O)Nc1ccc(F)[nH+]c1, 905
cyclopropyl: Fc1ccc(C2CC2)cn1, Fc1ccc(C2CC2)c[nH+]1, 905
aminomethyl: NCc1ccc(F)nc1, NCc1ccc(F)[nH+]c1, 911
benzyl: Fc1ccc(Cc2ccccc2)cn1, Fc1ccc(Cc2ccccc2)c[nH+]1, 911
dimethylamino: CN(C)c1ccc(F)nc1, CN(C)c1ccc(F)[nH+]c1, 929